**Bond strengths of CC(C)(C)CC=CC(=O)C[N+](=O)[O-] (computed, isolated molecules, 298.15 K, machine-learned potential, ±0.6 kcal/mol)**

| bond | radicals formed | bond dissociation enthalpy (kcal/mol) |
| --- | --- | --- |
| C-C | methyl radical, [CH3] + C[C](C)CC=CC(=O)C[N+](=O)[O-] | 87.4 |
| C-C | tert-butyl radical, C[C](C)C + [CH2]C=CC(=O)C[N+](=O)[O-] | 70.1 |
| C-C | [CH2]C(C)(C)C + [CH]=CC(=O)C[N+](=O)[O-] | 103.6 |
| C-C | [CH]=CCC(C)(C)C + O=[C]C[N+](=O)[O-] | 99.9 |
| C-C | CC(C)(C)CC=C[C]=O + [CH2][N+](=O)[O-] | 80.4 |
| C-H | [CH2]C(C)(C)CC=CC(=O)C[N+](=O)[O-] + hydrogen atom, [H] | 102.8 |
| C-H | CC(C)(C)[CH]C=CC(=O)C[N+](=O)[O-] + hydrogen atom, [H] | 85.0 |
| C-H | CC(C)(C)C[C]=CC(=O)C[N+](=O)[O-] + hydrogen atom, [H] | 106.6 |
| C-H | CC(C)(C)CC=[C]C(=O)C[N+](=O)[O-] + hydrogen atom, [H] | 108.3 |
| C-H | CC(C)(C)CC=CC(=O)[CH][N+](=O)[O-] + hydrogen atom, [H] | 97.5 |
| C-N | [CH2]C(=O)C=CCC(C)(C)C + O=[N+][O-] | 52.1 |